Electron affinities of radicals, computed (isolated molecules, 298.15 K, from a machine-learned potential, ±2 kJ/mol):

| radical | anion | electron affinity (kJ/mol) |
| --- | --- | --- |
| CSc1nc(C([O])=O)co1 | CSc1nc(C(=O)[O-])co1 | 359 |